A relaxed molecule: calculated positions (Å); atoms in no particular order

atom x y z
H1 1.701 -0.809 4.258
C2 0.032 -0.404 -0.001
H3 -1.203 2.823 0.365
C4 -0.709 -0.483 -2.468
H5 1.306 -2.336 3.291
H6 1.113 0.774 -2.429
C7 0.953 -0.504 2.304
H8 0.457 -2.176 1.003
C9 1.341 -1.256 3.343
C10 -0.411 -1.193 -1.188
O11 -0.511 -2.403 -1.159
C12 -1.259 1.748 0.505
H13 1.011 0.575 2.370
C14 0.471 -1.093 1.072
H15 -2.114 1.338 -0.028
H16 0.269 0.659 -4.069
O17 1.017 1.738 -0.218
C18 0.227 0.519 -2.998
H19 -1.319 -1.053 -3.156
C20 0.013 1.104 0.032
H21 -1.387 1.518 1.565
O22 -1.000 0.912 -2.390

SMILES: C=C/C=C(\C(C)=O)C(=O)[C@@H]1CO1